Enthalpies of isomers, computed (isolated molecules, 298.15 K):

C18H28N2O2 (±1.3 kJ/mol):

{"isomer": "CC(=O)[C@@]1(N(C)C)CNCCC[C@@H]1C#C[C@]12CCO[C@H]1CC2", "enthalpy_above_the_lowest_of_these_kj_per_mol": 0.0}
{"isomer": "CC(=O)[C@@]1(N(C)C)CNCCC[C@@H]1C#C[C@@]12CCO[C@@H]1CC2", "enthalpy_above_the_lowest_of_these_kj_per_mol": 1.0}
{"isomer": "CC(=O)[C@@]1(N(C)C)CNCCC[C@@H]1C#C[C@]12CCO[C@@H]1CC2", "enthalpy_above_the_lowest_of_these_kj_per_mol": 119.4}
{"isomer": "CC(=O)[C@@]1(N(C)C)CNCCC[C@@H]1C#C[C@@]12CCO[C@H]1CC2", "enthalpy_above_the_lowest_of_these_kj_per_mol": 119.9}

C6H12O (±0.7 kJ/mol):

{"isomer": "C[C@@H]1CC[C@H](O)C1", "enthalpy_above_the_lowest_of_these_kj_per_mol": 0.6}
{"isomer": "C[C@@H]1CC[C@@H](O)C1", "enthalpy_above_the_lowest_of_these_kj_per_mol": 0.0}

C7H11BO2S (±2 kJ/mol):

{"isomer": "C=CC(C=C)S/C=C\\B(O)O", "enthalpy_above_the_lowest_of_these_kj_per_mol": 94.8}
{"isomer": "CS/C=C/C=C/C=C/B(O)O", "enthalpy_above_the_lowest_of_these_kj_per_mol": 53.1}
{"isomer": "C#C[C@@]1(B(O)O)CCCCS1", "enthalpy_above_the_lowest_of_these_kj_per_mol": 74.1}
{"isomer": "C=C/C=C\\S[C@@H](C=C)B(O)O", "enthalpy_above_the_lowest_of_these_kj_per_mol": 88.9}
{"isomer": "CS[C@H]1C=C[C@@H](B(O)O)C=C1", "enthalpy_above_the_lowest_of_these_kj_per_mol": 0.0}

C8H10 (±0.8 kJ/mol):

{"isomer": "C=C/C=C/C(=C)C=C", "enthalpy_above_the_lowest_of_these_kj_per_mol": 5.0}
{"isomer": "C=C/C=C\\C(=C)C=C", "enthalpy_above_the_lowest_of_these_kj_per_mol": 0.0}

C14H15ClO (±1.1 kJ/mol):

{"isomer": "C=C(C)[C@@H]1CC[C@H](c2ccc(Cl)cc2)C1=O", "enthalpy_above_the_lowest_of_these_kj_per_mol": 0.0}
{"isomer": "C=C(C)[C@@H]1CC[C@@H](c2ccc(Cl)cc2)C1=O", "enthalpy_above_the_lowest_of_these_kj_per_mol": 1.8}

C9H18FN (±2 kJ/mol):

{"isomer": "CCC[C@@H]1CCN[C@@](C)(F)C1", "enthalpy_above_the_lowest_of_these_kj_per_mol": 0.1}
{"isomer": "CC(C)(F)[C@@H]1CCC[C@H]1CN", "enthalpy_above_the_lowest_of_these_kj_per_mol": 11.5}
{"isomer": "CC(C)(C)[C@@H]1CCN[C@@H](F)C1", "enthalpy_above_the_lowest_of_these_kj_per_mol": 0.0}

C12H12F3NO (±1.1 kJ/mol):

{"isomer": "FC(F)(F)O[C@@H]1C=CCC[C@H]1c1ccncc1", "enthalpy_above_the_lowest_of_these_kj_per_mol": 0.0}
{"isomer": "FC(F)(F)O[C@@H]1C=CCC[C@@H]1c1ccncc1", "enthalpy_above_the_lowest_of_these_kj_per_mol": 2.5}

C8H8F6O (±1 kJ/mol):

{"isomer": "C=C[C@@H](OC/C=C/C(F)(F)F)C(F)(F)F", "enthalpy_above_the_lowest_of_these_kj_per_mol": 0.0}
{"isomer": "C=C[C@@H](OC/C=C\\C(F)(F)F)C(F)(F)F", "enthalpy_above_the_lowest_of_these_kj_per_mol": 9.7}